Relaxed molecules, computed positions (Å). Atoms in the order of the SMILES, hydrogens last

atom x y z
C1 0.268 2.347 -2.804
C2 0.266 1.366 -1.666
C3 0.346 -0.006 -1.906
C4 0.382 -0.912 -0.854
C5 0.329 -0.468 0.464
C6 0.293 -1.459 1.587
F7 0.973 -0.953 2.701
C8 -1.119 -1.753 2.045
O9 -1.149 -2.707 3.083
C10 0.245 0.899 0.713
C11 0.217 1.802 -0.343
H12 1.285 2.531 -3.152
H13 -0.306 1.969 -3.648
H14 -0.157 3.301 -2.500
H15 0.387 -0.368 -2.925
H16 0.456 -1.972 -1.060
H17 0.795 -2.386 1.311
H18 -1.686 -2.166 1.213
H19 -1.589 -0.811 2.346
H20 -0.604 -2.368 3.797
H21 0.214 1.255 1.734
H22 0.156 2.862 -0.136

Bonds of each atom but hydrogen, with their lengths:
C1: C2 1.502, H12 1.091, H13 1.088, H14 1.088
C2: C1 1.502, C3 1.395, C11 1.394
C3: C2 1.395, C4 1.389, H15 1.082
C4: C3 1.389, C5 1.392, H16 1.082
C5: C4 1.392, C6 1.498, C10 1.392
C6: C5 1.498, F7 1.400, C8 1.513, H17 1.090
F7: C6 1.400
C8: C6 1.513, O9 1.410, H18 1.088, H19 1.095
O9: C8 1.410, H20 0.960
C10: C5 1.392, C11 1.390, H21 1.082
C11: C2 1.394, C10 1.390, H22 1.082

Aromatic bonds: C2:C3, C2:C11, C3:C4, C4:C5, C5:C10, C10:C11

SMILES: Cc1ccc([C@@H](F)CO)cc1

atom x y z
C1 2.974 1.400 -2.343
C2 1.963 1.330 -1.231
O3 2.191 1.792 -0.128
C4 0.679 0.661 -1.551
C5 -0.328 0.678 -0.668
C6 -1.614 0.001 -0.830
C7 -2.833 0.517 -0.093
C8 -2.190 -0.751 0.359
C9 -1.408 -0.797 1.645
C10 -0.186 -1.696 1.541
C11 1.017 -1.289 2.345
O12 -0.196 -2.681 0.838
H13 3.871 1.906 -2.000
H14 3.220 0.392 -2.680
H15 2.549 1.929 -3.196
H16 0.583 0.157 -2.505
H17 -0.149 1.222 0.253
H18 -1.784 -0.456 -1.795
H19 -2.691 1.396 0.520
H20 -3.781 0.465 -0.606
H21 -2.684 -1.673 0.097
H22 -1.104 0.200 1.965
H23 -2.031 -1.197 2.450
H24 1.444 -0.386 1.900
H25 1.759 -2.082 2.342
H26 0.730 -1.040 3.367

Bonds of each atom but hydrogen, with their lengths:
C1: C2 1.505, H13 1.085, H14 1.091, H15 1.090
C2: C1 1.505, O3 1.217, C4 1.483
O3: C2 1.217
C4: C2 1.483, C5 1.339, H16 1.083
C5: C4 1.339, C6 1.462, H17 1.085
C6: C5 1.462, C7 1.515, C8 1.520, H18 1.081
C7: C6 1.515, C8 1.492, H19 1.081, H20 1.079
C8: C6 1.520, C7 1.492, C9 1.506, H21 1.078
C9: C8 1.506, C10 1.521, H22 1.090, H23 1.094
C10: C9 1.521, C11 1.503, O12 1.210
C11: C10 1.503, H24 1.094, H25 1.086, H26 1.090
O12: C10 1.210

Double bonds: C2=O3, C4=C5, C10=O12

SMILES: CC(=O)/C=C/[C@@H]1C[C@@H]1CC(C)=O

atom x y z
C1 -0.166 0.638 -2.285
O2 -0.124 -0.028 -1.036
C3 1.141 -0.097 -0.510
C4 1.445 -0.138 0.792
O5 0.677 -0.073 1.903
C6 -0.739 0.162 1.759
N7 -1.508 -0.942 1.301
H8 -1.190 0.576 -2.641
H9 0.498 0.153 -3.004
H10 0.125 1.683 -2.177
H11 1.950 -0.182 -1.224
H12 2.488 -0.264 1.042
H13 -1.043 0.428 2.767
H14 -0.887 1.006 1.089
H15 -1.294 -1.164 0.341
H16 -1.373 -1.755 1.883

Bonds of each atom but hydrogen, with their lengths:
C1: O2 1.416, H8 1.086, H9 1.092, H10 1.090
O2: C1 1.416, C3 1.372
C3: O2 1.372, C4 1.338, H11 1.082
C4: C3 1.338, O5 1.352, H12 1.080
O5: C4 1.352, C6 1.443
C6: O5 1.443, N7 1.421, H13 1.086, H14 1.088
N7: C6 1.421, H15 1.008, H16 1.009

Double bond: C3=C4

SMILES: CO/C=C\OCN

atom x y z
C1 -1.114 0.933 -2.174
C2 -0.802 1.267 -0.719
C3 -2.075 1.339 0.096
O4 -3.076 0.708 -0.120
O5 -1.952 2.181 1.138
C6 0.112 0.235 -0.090
C7 -0.317 -1.084 0.070
C8 0.522 -2.036 0.625
C9 1.811 -1.675 1.027
C10 2.682 -2.658 1.600
N11 3.385 -3.455 2.061
C12 2.248 -0.360 0.873
C13 1.396 0.586 0.320
H14 -1.730 1.711 -2.623
H15 -0.187 0.847 -2.739
H16 -1.655 -0.007 -2.240
H17 -0.314 2.238 -0.648
H18 -2.782 2.133 1.631
H19 -1.318 -1.362 -0.233
H20 0.190 -3.057 0.751
H21 3.244 -0.086 1.188
H22 1.733 1.607 0.207

Bonds of each atom but hydrogen, with their lengths:
C1: C2 1.525, H14 1.089, H15 1.089, H16 1.087
C2: C1 1.525, C3 1.513, C6 1.515, H17 1.089
C3: C2 1.513, O4 1.203, O5 1.345
O4: C3 1.203
O5: C3 1.345, H18 0.967
C6: C2 1.515, C7 1.396, C13 1.393
C7: C6 1.396, C8 1.385, H19 1.082
C8: C7 1.385, C9 1.398, H20 1.081
C9: C8 1.398, C10 1.433, C12 1.394
C10: C9 1.433, N11 1.158
N11: C10 1.158
C12: C9 1.394, C13 1.388, H21 1.080
C13: C6 1.393, C12 1.388, H22 1.081

Double bond: C3=O4
Triple bond: C10#N11
Aromatic bonds: C6:C7, C6:C13, C7:C8, C8:C9, C9:C12, C12:C13

SMILES: C[C@@H](C(=O)O)c1ccc(C#N)cc1

atom x y z
C1 1.659 -0.012 1.949
C2 1.260 0.335 0.865
C3 0.781 0.764 -0.423
N4 -0.522 1.467 -0.516
C5 -0.402 0.103 -1.040
C6 -1.104 -1.035 -0.362
H7 2.014 -0.314 2.902
H8 1.537 1.175 -1.077
H9 -0.961 1.424 0.398
H10 -0.408 0.076 -2.122
H11 -2.164 -1.026 -0.613
H12 -1.001 -0.966 0.720
H13 -0.688 -1.989 -0.680

Bonds of each atom but hydrogen, with their lengths:
C1: C2 1.206, H7 1.061
C2: C1 1.206, C3 1.440
C3: C2 1.440, N4 1.483, C5 1.489, H8 1.081
N4: C3 1.483, C5 1.466, H9 1.015
C5: C3 1.489, N4 1.466, C6 1.499, H10 1.082
C6: C5 1.499, H11 1.089, H12 1.089, H13 1.088

Triple bond: C1#C2

SMILES: C#C[C@@H]1N[C@@H]1C

atom x y z
N1 2.298 1.362 -1.990
C2 2.578 0.019 -2.492
C3 1.395 -0.872 -2.213
O4 1.225 -0.914 -0.802
C5 0.096 -1.629 -0.403
O6 -1.107 -1.057 -0.845
C7 -1.292 0.280 -0.402
C8 -1.457 0.386 1.091
C9 -0.834 1.392 1.818
C10 -1.043 1.465 3.191
N11 -1.809 0.611 3.871
C12 -2.399 -0.359 3.163
C13 -2.259 -0.511 1.791
H14 3.053 1.990 -2.226
H15 2.249 1.328 -0.981
H16 2.723 0.071 -3.571
H17 3.474 -0.434 -2.054
H18 0.500 -0.463 -2.685
H19 1.568 -1.885 -2.593
H20 0.141 -1.662 0.687
H21 0.097 -2.636 -0.824
H22 -2.201 0.617 -0.898
H23 -0.465 0.911 -0.734
H24 -0.191 2.110 1.326
H25 -0.567 2.243 3.774
H26 -3.016 -1.046 3.728
H27 -2.758 -1.319 1.273

Bonds of each atom but hydrogen, with their lengths:
N1: C2 1.461, H14 1.010, H15 1.011
C2: N1 1.461, C3 1.507, H16 1.090, H17 1.095
C3: C2 1.507, O4 1.422, H18 1.091, H19 1.096
O4: C3 1.422, C5 1.395
C5: O4 1.395, O6 1.403, H20 1.091, H21 1.091
O6: C5 1.403, C7 1.421
C7: O6 1.421, C8 1.506, H22 1.089, H23 1.092
C8: C7 1.506, C9 1.389, C13 1.392
C9: C8 1.389, C10 1.391, H24 1.082
C10: C9 1.391, N11 1.334, H25 1.082
N11: C10 1.334, C12 1.338
C12: N11 1.338, C13 1.387, H26 1.083
C13: C8 1.392, C12 1.387, H27 1.082

Aromatic bonds: C8:C9, C8:C13, C9:C10, C10:N11, N11:C12, C12:C13

SMILES: NCCOCOCc1ccncc1